Bond lengths and angles of C=CO[C@@H](/C=C\[Si](C)(C)C)[S@@](C)=O, computed (gas phase, atoms numbered as in the SMILES, hydrogens last):

{"bond": "C1=C2", "length_angstrom": 1.332}
{"bond": "C2-O3", "length_angstrom": 1.363}
{"bond": "O3-C4", "length_angstrom": 1.412}
{"bond": "C4-C5", "length_angstrom": 1.491}
{"bond": "C5=C6", "length_angstrom": 1.339}
{"bond": "C6-Si7", "length_angstrom": 1.876}
{"bond": "Si7-C8", "length_angstrom": 1.872}
{"bond": "Si7-C9", "length_angstrom": 1.869}
{"bond": "Si7-C10", "length_angstrom": 1.862}
{"bond": "C4-S11", "length_angstrom": 1.847}
{"bond": "S11-C12", "length_angstrom": 1.795}
{"bond": "S11=O13", "length_angstrom": 1.484}

{"angle": "C1-C2-O3", "value_degrees": 127.5}
{"angle": "C2-O3-C4", "value_degrees": 116.2}
{"angle": "O3-C4-C5", "value_degrees": 112.7}
{"angle": "O3-C4-S11", "value_degrees": 105.0}
{"angle": "C5-C4-S11", "value_degrees": 108.5}
{"angle": "C4-C5-C6", "value_degrees": 125.8}
{"angle": "C5-C6-Si7", "value_degrees": 133.0}
{"angle": "C6-Si7-C8", "value_degrees": 105.2}
{"angle": "C6-Si7-C9", "value_degrees": 114.8}
{"angle": "C6-Si7-C10", "value_degrees": 108.2}
{"angle": "C8-Si7-C9", "value_degrees": 108.6}
{"angle": "C8-Si7-C10", "value_degrees": 109.9}
{"angle": "C9-Si7-C10", "value_degrees": 110.1}
{"angle": "C4-S11-C12", "value_degrees": 95.9}